One bond to hydrogen stretched or pressed: calculated positions (Å) and forces (eV/Å, ±0.009); atoms in the order of the SMILES, hydrogens last

molecule,bond,relaxed length (Å),length (Å),"force on H, away from its neighbour (eV/Å)",energy above the relaxed shape (eV)
S/C=C\[C@@H]1C[C@@H]1C1CC1,C9–H21,1.080,1.297,-4.114,0.547
C=C/C=C(\CCl)C(=O)CF,C1–H11,1.079,0.951,6.688,0.379

S/C=C\[C@@H]1C[C@@H]1C1CC1

atom x y z Fx Fy Fz
S1 0.520 2.134 2.150 0.016 0.018 0.004
C2 1.580 1.973 0.767 0.009 -0.036 -0.028
C3 1.884 0.838 0.123 -0.029 0.035 0.041
C4 1.395 -0.502 0.524 0.020 0.019 -0.007
C5 1.256 -1.590 -0.505 -0.008 0.033 -0.010
C6 0.020 -0.992 0.101 0.026 -0.061 0.024
C7 -0.878 -0.127 -0.708 -0.023 -0.029 0.152
C8 -2.229 -0.650 -1.110 -0.068 -0.035 0.131
C9 -2.118 0.437 -0.074 -0.604 -1.035 3.460
H10 0.020 0.895 2.099 -0.011 -0.013 -0.004
H11 2.000 2.917 0.450 -0.002 -0.005 0.004
H12 2.548 0.910 -0.729 0.009 0.000 -0.019
H13 1.708 -0.820 1.512 -0.009 0.001 0.000
H14 1.535 -2.595 -0.233 0.003 -0.028 0.005
H15 1.473 -1.314 -1.528 0.007 0.000 -0.005
H16 -0.496 -1.608 0.830 -0.007 0.022 -0.024
H17 -0.377 0.511 -1.424 0.006 0.035 0.025
H18 -2.612 -0.385 -2.084 -0.020 0.016 0.001
H19 -2.497 -1.640 -0.771 0.017 0.008 -0.020
H20 -2.420 1.437 -0.343 -0.055 -0.006 0.182
H21 -2.350 0.113 1.160 0.724 1.061 -3.909

C=C/C=C(\CCl)C(=O)CF

atom x y z Fx Fy Fz
C1 0.697 0.639 -2.932 2.122 -1.171 6.027
C2 -0.158 0.436 -1.920 0.071 -0.014 0.078
C3 0.303 0.167 -0.574 -0.057 0.008 0.006
C4 -0.499 -0.019 0.497 0.018 -0.003 0.010
C5 -1.989 0.072 0.421 0.010 0.002 0.017
Cl6 -2.699 -1.451 -0.212 -0.004 -0.005 -0.001
C7 0.048 -0.405 1.815 -0.002 -0.015 -0.003
O8 -0.684 -0.724 2.733 0.003 0.003 0.001
C9 1.551 -0.490 2.042 -0.005 0.016 0.014
F10 2.215 0.632 1.577 0.005 0.004 -0.007
H11 0.389 0.811 -3.815 -2.177 1.202 -6.209
H12 1.767 0.613 -2.772 -0.005 -0.017 0.096
H13 -1.224 0.452 -2.108 0.020 0.003 -0.010
H14 1.375 0.108 -0.445 0.018 -0.006 -0.003
H15 -2.314 0.864 -0.244 -0.008 0.006 -0.004
H16 -2.409 0.213 1.410 -0.002 -0.002 -0.008
H17 1.956 -1.364 1.530 0.001 -0.011 -0.004
H18 1.719 -0.575 3.112 -0.004 -0.001 -0.001